Bond dissociation enthalpies, calculated (isolated molecules, 298.15 K, some bonds left out, from a machine-learned potential, ±0.5 kcal/mol)

O=CC1COC(C(=O)O)C1:

bond: radicals formed; bond dissociation enthalpy (kcal/mol)
C-C: [CH]=O + O=C(O)C1C[CH]CO1; 81.1
C-H: O=CC1CO[C](C(=O)O)C1 + [H]; 85.4
C-C: O=CC1C[CH]OC1 + O=[C]O; 86.5
C-H: O=C[C]1COC(C(=O)O)C1 + [H]; 88.9
C-H: O=[C]C1COC(C(=O)O)C1 + [H]; 90.2
C-H: O=CC1[CH]OC(C(=O)O)C1 + [H]; 94.7
C-H: O=CC1[CH]C(C(=O)O)OC1 + [H]; 99.7
C-O: O=[C]C1CC(C=O)CO1 + [OH]; 108.8

C#CCC=NOC(C)=O:

N-O: C#CCC=[N] + CC([O])=O; 50.8
C-O: C#CCC=N[O] + C[C]=O; 73.2
C-H: C#C[CH]C=NOC(C)=O + [H]; 80.1
C-C: C#C[CH2] + [CH]=NOC(C)=O; 84.8
C-C: C#CCC=NO[C]=O + [CH3]; 92.7
C-H: C#CCC=NOC([CH2])=O + [H]; 98.7
C-H: C#CC[C]=NOC(C)=O + [H]; 105.6
C-C: [C]#C + [CH2]C=NOC(C)=O; 110.2
C-H: [C]#CCC=NOC(C)=O + [H]; 133.7